## Computed conformers (gas phase, atoms numbered as in the SMILES, hydrogens last, ±0.1 kcal/mol)

### COC(=O)c1ccc2cccc(CN)c2c1

conformer: shape, relative energy (kcal/mol)
1: C1-O2-C3-O4 -1°; O2-C3-C5-C6 179°; C11-C12-C13-N14 -104°; C12-C13-N14-H27 -58°, 0.00
2: C1-O2-C3-O4 0°; O2-C3-C5-C6 -2°; C11-C12-C13-N14 -104°; C12-C13-N14-H27 56°, 0.14
3: C1-O2-C3-O4 0°; O2-C3-C5-C6 180°; C11-C12-C13-N14 112°; C12-C13-N14-H27 -59°, 0.19
4: C1-O2-C3-O4 0°; O2-C3-C5-C6 2°; C11-C12-C13-N14 -6°; C12-C13-N14-H27 -72°, 0.43
5: C1-O2-C3-O4 0°; O2-C3-C5-C6 179°; C11-C12-C13-N14 6°; C12-C13-N14-H27 -171°, 0.48

### O=C(Nc1ccncc1)Nc1ccc(CBr)cn1

1: O1-C2-N3-C4 1°; C2-N3-C4-C5 -2°; O1-C2-N10-C11 -178°; C2-N10-C11-C12 177°; C13-C14-C15-Br16 -77°; hydrogen bond N3-H···N18 1.87 Å, 0.00
2: O1-C2-N3-C4 -1°; C2-N3-C4-C5 174°; O1-C2-N10-C11 -1°; C2-N10-C11-C12 -7°; C13-C14-C15-Br16 -87°, 3.87
3: O1-C2-N3-C4 171°; C2-N3-C4-C5 -34°; O1-C2-N10-C11 -5°; C2-N10-C11-C12 -4°; C13-C14-C15-Br16 -81°, 4.90
4: O1-C2-N3-C4 4°; C2-N3-C4-C5 -171°; O1-C2-N10-C11 -172°; C2-N10-C11-C12 33°; C13-C14-C15-Br16 -80°, 6.77